Vibrations, calculated (gas phase, harmonic)

C[Si](C)(C)/C=C\[C@H]1C[C@H]1c1ccc(Cl)cc1, C14H19ClSi:

Harmonic vibrations (cm^-1): 12, 27, 36, 58, 79, 108, 137, 146, 157, 168, 173, 185, 208, 217, 233, 266, 282, 314, 328, 412, 418, 458, 487, 532, 573, 605, 636, 643, 677, 689, 700, 706, 721, 754, 771, 775, 784, 840, 843, 847, 860, 862, 867, 886, 921, 965, 983, 1001, 1011, 1035, 1066, 1074, 1119, 1120, 1129, 1133, 1192, 1194, 1242, 1270, 1287, 1288, 1295, 1302, 1324, 1346, 1402, 1425, 1429, 1457, 1460, 1461, 1470, 1470, 1478, 1494, 1534, 1616, 1647, 1648, 3025, 3026, 3027, 3106, 3106, 3109, 3109, 3111, 3112, 3114, 3129, 3140, 3145, 3180, 3181, 3185, 3210, 3212, 3233
Zero-point energy: 180.5 kcal/mol
Entropy at 298.15 K (vibrations below 60 cm^-1 counted as 60): 581.7 J/(mol K)
Rotational constants (GHz): 0.818, 0.178, 0.159

C[Si](C)(C)/C=C\[C@H]1C[C@@H]1c1ccc(Cl)cc1, C14H19ClSi:

Harmonic vibrations (cm^-1): 12, 34, 37, 47, 84, 117, 136, 150, 154, 164, 168, 188, 205, 218, 239, 250, 275, 314, 349, 397, 415, 448, 472, 527, 550, 609, 636, 651, 677, 689, 700, 706, 719, 726, 778, 779, 795, 833, 836, 859, 862, 865, 880, 885, 950, 961, 977, 982, 1007, 1033, 1066, 1086, 1106, 1121, 1126, 1134, 1200, 1210, 1242, 1264, 1288, 1289, 1296, 1304, 1325, 1337, 1394, 1426, 1450, 1457, 1459, 1460, 1469, 1470, 1477, 1498, 1536, 1618, 1646, 1648, 3024, 3026, 3027, 3098, 3106, 3107, 3109, 3110, 3111, 3114, 3124, 3140, 3163, 3174, 3177, 3180, 3210, 3211, 3232
Zero-point energy: 180.4 kcal/mol
Entropy at 298.15 K (vibrations below 60 cm^-1 counted as 60): 581.7 J/(mol K)
Rotational constants (GHz): 0.715, 0.189, 0.167

NN[C@H]1CCC[C@@H](O)CC1, C7H16N2O:

Harmonic vibrations (cm^-1): 67, 125, 140, 225, 247, 265, 277, 287, 295, 333, 406, 423, 480, 499, 524, 595, 768, 795, 825, 870, 880, 924, 949, 981, 1004, 1036, 1060, 1070, 1087, 1106, 1134, 1157, 1161, 1203, 1228, 1238, 1261, 1280, 1310, 1315, 1346, 1351, 1363, 1376, 1386, 1405, 1410, 1414, 1450, 1491, 1492, 1497, 1504, 1509, 1513, 1670, 2949, 2968, 3020, 3022, 3026, 3034, 3036, 3063, 3077, 3078, 3086, 3100, 3447, 3466, 3580, 3840
Zero-point energy: 149.8 kcal/mol
Entropy at 298.15 K (vibrations below 60 cm^-1 counted as 60): 412.0 J/(mol K)
Rotational constants (GHz): 2.348, 0.811, 0.665